**Calculated conformers (isolated molecules, atoms numbered as in the SMILES, hydrogens last, ±0.004 eV)**

c1cc2c(cn1)CCSCC2:

{"conformer": "1", "shape": "differs in other angles", "energy_above_the_lowest_ev": 0.000}
{"conformer": "2", "shape": "differs in other angles", "energy_above_the_lowest_ev": 0.147}

c1cc2c(cn1)N(CCC[C@H]1CCCCN1)CC2:

{"conformer": "1", "shape": "C4-N7-C8-C9 -174°; N7-C8-C9-C10 168°; C8-C9-C10-C11 58°; C9-C10-C11-C12 61°; C10 on C11 equatorial", "energy_above_the_lowest_ev": 0.000}
{"conformer": "2", "shape": "C4-N7-C8-C9 -162°; N7-C8-C9-C10 75°; C8-C9-C10-C11 -62°; C9-C10-C11-C12 97°; C10 on C11 equatorial", "energy_above_the_lowest_ev": 0.100}
{"conformer": "3", "shape": "C4-N7-C8-C9 175°; N7-C8-C9-C10 -175°; C8-C9-C10-C11 -173°; C9-C10-C11-C12 -58°", "energy_above_the_lowest_ev": 0.254}
{"conformer": "4", "shape": "C4-N7-C8-C9 -87°; N7-C8-C9-C10 -56°; C8-C9-C10-C11 -54°; C9-C10-C11-C12 -176°", "energy_above_the_lowest_ev": 0.261}
{"conformer": "5", "shape": "C4-N7-C8-C9 -82°; N7-C8-C9-C10 -92°; C8-C9-C10-C11 78°; C9-C10-C11-C12 174°", "energy_above_the_lowest_ev": 0.281}

c1cc2c(cn1)O[C@H]1CC[C@H]1CCC2:

{"conformer": "1", "shape": "differs in other angles", "energy_above_the_lowest_ev": 0.000}
{"conformer": "2", "shape": "differs in other angles", "energy_above_the_lowest_ev": 0.055}
{"conformer": "3", "shape": "differs in other angles", "energy_above_the_lowest_ev": 0.147}
{"conformer": "4", "shape": "differs in other angles", "energy_above_the_lowest_ev": 0.261}

c1cc2c(cn1)O[C@H]1CC[C@@H]1CCC2:

{"conformer": "1", "shape": "differs in other angles", "energy_above_the_lowest_ev": 0.000}
{"conformer": "2", "shape": "differs in other angles", "energy_above_the_lowest_ev": 0.018}
{"conformer": "3", "shape": "differs in other angles", "energy_above_the_lowest_ev": 0.120}

c1cc2c(cn1)OCNCCC2:

{"conformer": "1", "shape": "differs in other angles", "energy_above_the_lowest_ev": 0.000}
{"conformer": "2", "shape": "differs in other angles", "energy_above_the_lowest_ev": 0.028}
{"conformer": "3", "shape": "differs in other angles", "energy_above_the_lowest_ev": 0.211}
{"conformer": "4", "shape": "differs in other angles", "energy_above_the_lowest_ev": 0.241}

c1cc2c(nn1)[C@H](O[C@]13CCCC[C@H]1CCC3)CN2:

{"conformer": "1", "shape": "C4-C7-O8-C9 109°; C7-O8-C9-C10 -67°; O8 on C9 axial; C17 on C9 equatorial; C15 on C14 axial", "energy_above_the_lowest_ev": 0.000}
{"conformer": "2", "shape": "C4-C7-O8-C9 116°; C7-O8-C9-C10 -59°; O8 on C9 equatorial; C17 on C9 axial; C15 on C14 equatorial", "energy_above_the_lowest_ev": 0.007}
{"conformer": "3", "shape": "C4-C7-O8-C9 118°; C7-O8-C9-C10 -61°; O8 on C9 equatorial; C17 on C9 axial; C15 on C14 equatorial", "energy_above_the_lowest_ev": 0.016}
{"conformer": "4", "shape": "C4-C7-O8-C9 114°; C7-O8-C9-C10 -62°", "energy_above_the_lowest_ev": 0.114}
{"conformer": "5", "shape": "C4-C7-O8-C9 68°; C7-O8-C9-C10 37°", "energy_above_the_lowest_ev": 0.148}